**Conformers, calculated (gas phase, atoms numbered as in the SMILES, hydrogens last, machine-learned potential, ±0.1 kcal/mol)**

CN1CC[C@@](Cl)(P(C)C)[C@H](F)[C@@H]1Br

{"conformer": "1", "shape": "C4-C5-P7-C8 -165°; C1 on N2 equatorial; Cl6 on C5 axial; P7 on C5 equatorial; F11 on C10 equatorial; Br13 on C12 axial", "delta_e_kcal_per_mol": 0.00}
{"conformer": "2", "shape": "C4-C5-P7-C8 81°; C1 on N2 equatorial; Cl6 on C5 axial; P7 on C5 equatorial; F11 on C10 equatorial; Br13 on C12 axial", "delta_e_kcal_per_mol": 1.96}
{"conformer": "3", "shape": "C4-C5-P7-C8 -44°; C1 on N2 equatorial; Cl6 on C5 axial; P7 on C5 equatorial; F11 on C10 equatorial; Br13 on C12 axial", "delta_e_kcal_per_mol": 3.16}

NC/C=N/OC(=O)CCc1ccccc1

{"conformer": "1", "shape": "H16-N1-C2-C3 -59°; N1-C2-C3-N4 -1°; C3-N4-O5-C6 -179°; N4-O5-C6-O7 2°; O5-C6-C8-C9 -150°", "delta_e_kcal_per_mol": 0.00}
{"conformer": "2", "shape": "H16-N1-C2-C3 56°; N1-C2-C3-N4 0°; C3-N4-O5-C6 167°; N4-O5-C6-O7 -3°; O5-C6-C8-C9 126°", "delta_e_kcal_per_mol": 0.05}
{"conformer": "3", "shape": "H16-N1-C2-C3 56°; N1-C2-C3-N4 -1°; C3-N4-O5-C6 176°; N4-O5-C6-O7 1°; O5-C6-C8-C9 -156°", "delta_e_kcal_per_mol": 0.07}
{"conformer": "4", "shape": "H16-N1-C2-C3 -58°; N1-C2-C3-N4 0°; C3-N4-O5-C6 176°; N4-O5-C6-O7 -2°; O5-C6-C8-C9 174°", "delta_e_kcal_per_mol": 0.47}
{"conformer": "5", "shape": "H16-N1-C2-C3 73°; N1-C2-C3-N4 -124°; C3-N4-O5-C6 178°; N4-O5-C6-O7 1°; O5-C6-C8-C9 -160°", "delta_e_kcal_per_mol": 0.49}

NC/C=N\OC(=O)CCc1ccccc1

{"conformer": "1", "shape": "H16-N1-C2-C3 -59°; N1-C2-C3-N4 69°; C3-N4-O5-C6 -171°; N4-O5-C6-O7 0°; O5-C6-C8-C9 -110°", "delta_e_kcal_per_mol": 0.00}
{"conformer": "2", "shape": "H16-N1-C2-C3 171°; N1-C2-C3-N4 157°; C3-N4-O5-C6 -156°; N4-O5-C6-O7 -179°; O5-C6-C8-C9 96°", "delta_e_kcal_per_mol": 0.53}
{"conformer": "3", "shape": "H16-N1-C2-C3 -60°; N1-C2-C3-N4 -72°; C3-N4-O5-C6 -153°; N4-O5-C6-O7 2°; O5-C6-C8-C9 -105°", "delta_e_kcal_per_mol": 0.82}
{"conformer": "4", "shape": "H16-N1-C2-C3 -58°; N1-C2-C3-N4 100°; C3-N4-O5-C6 -165°; N4-O5-C6-O7 -177°; O5-C6-C8-C9 105°", "delta_e_kcal_per_mol": 1.63}
{"conformer": "5", "shape": "H16-N1-C2-C3 -57°; N1-C2-C3-N4 -69°; C3-N4-O5-C6 -177°; N4-O5-C6-O7 -175°; O5-C6-C8-C9 169°", "delta_e_kcal_per_mol": 1.71}

C=C(/C=C/C(C)(C)C)Oc1ccccc1

{"conformer": "1", "shape": "C1-C2-C3-C4 179°; C3-C4-C5-C6 0°; C1-C2-O9-C10 0°; C2-O9-C10-C11 86°", "delta_e_kcal_per_mol": 0.00}
{"conformer": "2", "shape": "C1-C2-C3-C4 173°; C3-C4-C5-C6 -122°; C1-C2-O9-C10 110°; C2-O9-C10-C11 167°", "delta_e_kcal_per_mol": 0.45}
{"conformer": "3", "shape": "C1-C2-C3-C4 173°; C3-C4-C5-C6 -122°; C1-C2-O9-C10 112°; C2-O9-C10-C11 164°", "delta_e_kcal_per_mol": 0.46}

C=C(/C=C\C(C)(C)C)Oc1ccccc1

{"conformer": "1", "shape": "C1-C2-C3-C4 176°; C3-C4-C5-C6 65°; C1-C2-O9-C10 -4°; C2-O9-C10-C11 -85°", "delta_e_kcal_per_mol": 0.00}
{"conformer": "2", "shape": "C1-C2-C3-C4 -76°; C3-C4-C5-C6 91°; C1-C2-O9-C10 0°; C2-O9-C10-C11 92°", "delta_e_kcal_per_mol": 1.18}

Cc1nc2ccc(C(N)=O)cc2[nH]1

{"conformer": "1", "shape": "C6-C7-C8-N9 -18°; C7-C8-N9-H19 -171°", "delta_e_kcal_per_mol": 0.00}
{"conformer": "2", "shape": "C6-C7-C8-N9 158°; C7-C8-N9-H19 -171°", "delta_e_kcal_per_mol": 1.09}